Calculated conformers (gas phase, atoms numbered as in the SMILES, hydrogens last, ±0.4 kJ/mol)

N#C/C(S)=C\n1nnnc1OCN[C@@]12CCCC[C@H]1CCC2:

conformer: shape | ΔE (kJ/mol)
- 1: C2-C3-S4-H23 179°; C3-C5-N6-N7 140°; N9-C10-O11-C12 -3°; C10-O11-C12-N13 66°; O11-C12-N13-C14 74°; N13 on C14 axial; C22 on C14 equatorial; C20 on C19 equatorial | 0.00
- 2: C2-C3-S4-H23 -49°; C3-C5-N6-N7 -3°; N9-C10-O11-C12 0°; C10-O11-C12-N13 173°; O11-C12-N13-C14 -66°; N13 on C14 axial; C22 on C14 equatorial; C20 on C19 equatorial | 5.59
- 3: C2-C3-S4-H23 47°; C3-C5-N6-N7 12°; N9-C10-O11-C12 -3°; C10-O11-C12-N13 -173°; O11-C12-N13-C14 63°; N13 on C14 axial; C22 on C14 equatorial; C20 on C19 equatorial | 6.43
- 4: C2-C3-S4-H23 48°; C3-C5-N6-N7 6°; N9-C10-O11-C12 -7°; C10-O11-C12-N13 -130°; O11-C12-N13-C14 80°; N13 on C14 axial; C22 on C14 equatorial; C20 on C19 equatorial | 8.26
- 5: C2-C3-S4-H23 -179°; C3-C5-N6-N7 0°; N9-C10-O11-C12 3°; C10-O11-C12-N13 175°; O11-C12-N13-C14 -64°; N13 on C14 axial; C22 on C14 equatorial; C20 on C19 equatorial | 13.79

CC(C)[C@@]1(O)SC[C@@H]2CCNC[C@@H]2[C@]1(Cl)NC(=O)c1cccnc1:

- 1: C1-C2-C4-O5 -55°; C2-C4-O5-H32 -173°; C13-C14-N16-C17 -170°; C14-N16-C17-O18 10°; N16-C17-C19-C20 -161°; C2 on C4 axial; O5 on C4 equatorial; C9 on C8 axial; C12 on C13 equatorial; Cl15 on C14 equatorial; N16 on C14 axial; C7 on C8 equatorial; C14 on C13 axial; hydrogen bond O5-H···O18 1.63 Å; hydrogen bond N16-H···N11 1.91 Å | 0.00
- 2: C1-C2-C4-O5 -55°; C2-C4-O5-H32 70°; C13-C14-N16-C17 52°; C14-N16-C17-O18 3°; N16-C17-C19-C20 25°; C2 on C4 equatorial; O5 on C4 axial; C9 on C8 equatorial; C12 on C13 axial; Cl15 on C14 axial; N16 on C14 equatorial; C7 on C8 axial; C14 on C13 equatorial | 18.74
- 3: C1-C2-C4-O5 -149°; C2-C4-O5-H32 70°; C13-C14-N16-C17 52°; C14-N16-C17-O18 5°; N16-C17-C19-C20 30°; C2 on C4 equatorial; O5 on C4 axial; C9 on C8 equatorial; C12 on C13 axial; Cl15 on C14 axial; N16 on C14 equatorial; C7 on C8 axial; C14 on C13 equatorial | 24.03
- 4: C1-C2-C4-O5 -179°; C2-C4-O5-H32 -64°; C13-C14-N16-C17 -88°; C14-N16-C17-O18 -2°; N16-C17-C19-C20 30°; C2 on C4 equatorial; O5 on C4 axial; C9 on C8 equatorial; C12 on C13 axial; Cl15 on C14 axial; N16 on C14 equatorial; C7 on C8 axial; C14 on C13 equatorial; hydrogen bond O5-H···O18 1.69 Å | 28.63
- 5: C1-C2-C4-O5 -55°; C2-C4-O5-H32 167°; C13-C14-N16-C17 54°; C14-N16-C17-O18 3°; N16-C17-C19-C20 7°; hydrogen bond O5-H···N11 1.79 Å | 34.33

CC(C)[C@@]1(O)SC[C@@H]2CCNC[C@H]2[C@]1(Cl)NC(=O)c1cccnc1:

- 1: C1-C2-C4-O5 71°; C2-C4-O5-H32 -106°; C13-C14-N16-C17 -54°; C14-N16-C17-O18 -9°; N16-C17-C19-C20 -27°; C2 on C4 equatorial; O5 on C4 axial; C9 on C8 equatorial; C12 on C13 equatorial; Cl15 on C14 axial; N16 on C14 equatorial; C7 on C8 equatorial; C14 on C13 equatorial; hydrogen bond O5-H···O18 1.73 Å | 0.00
- 2: C1-C2-C4-O5 73°; C2-C4-O5-H32 63°; C13-C14-N16-C17 91°; C14-N16-C17-O18 -5°; N16-C17-C19-C20 171°; C2 on C4 equatorial; O5 on C4 axial; C9 on C8 equatorial; C12 on C13 equatorial; Cl15 on C14 axial; N16 on C14 equatorial; C7 on C8 equatorial; C14 on C13 equatorial; hydrogen bond N16-H···O5 2.05 Å | 13.13
- 3: C1-C2-C4-O5 -149°; C2-C4-O5-H32 65°; C13-C14-N16-C17 89°; C14-N16-C17-O18 -7°; N16-C17-C19-C20 158°; C2 on C4 equatorial; O5 on C4 axial; C9 on C8 equatorial; C12 on C13 equatorial; Cl15 on C14 axial; N16 on C14 equatorial; C7 on C8 equatorial; C14 on C13 equatorial | 13.97
- 4: C1-C2-C4-O5 -57°; C2-C4-O5-H32 -170°; C13-C14-N16-C17 -50°; C14-N16-C17-O18 -1°; N16-C17-C19-C20 157°; hydrogen bond O5-H···O18 1.94 Å | 19.44
- 5: C1-C2-C4-O5 54°; C2-C4-O5-H32 59°; C13-C14-N16-C17 -39°; C14-N16-C17-O18 5°; N16-C17-C19-C20 10°; C2 on C4 equatorial; O5 on C4 axial; C9 on C8 equatorial; C12 on C13 equatorial; Cl15 on C14 axial; N16 on C14 equatorial; C7 on C8 equatorial; C14 on C13 equatorial | 21.88

CC(C)[C@@]1(O)SC[C@H]2CCNC[C@@H]2[C@@]1(Cl)NC(=O)c1cccnc1:

- 1: C1-C2-C4-O5 27°; C2-C4-O5-H32 176°; C13-C14-N16-C17 40°; C14-N16-C17-O18 -8°; N16-C17-C19-C20 160°; C2 on C4 axial; O5 on C4 equatorial; C9 on C8 equatorial; C12 on C13 equatorial; Cl15 on C14 axial; N16 on C14 equatorial; C7 on C8 equatorial; C14 on C13 equatorial | 0.00
- 2: C1-C2-C4-O5 -178°; C2-C4-O5-H32 171°; C13-C14-N16-C17 35°; C14-N16-C17-O18 -2°; N16-C17-C19-C20 -155°; C2 on C4 axial; O5 on C4 equatorial; C9 on C8 equatorial; C12 on C13 equatorial; Cl15 on C14 axial; N16 on C14 equatorial; C7 on C8 equatorial; C14 on C13 equatorial | 7.28
- 3: C1-C2-C4-O5 -58°; C2-C4-O5-H32 -76°; C13-C14-N16-C17 -171°; C14-N16-C17-O18 -10°; N16-C17-C19-C20 -26°; C2 on C4 axial; O5 on C4 equatorial; C9 on C8 equatorial; C12 on C13 equatorial; Cl15 on C14 axial; N16 on C14 equatorial; C7 on C8 equatorial; C14 on C13 equatorial; hydrogen bond O5-H···O18 1.74 Å | 11.19
- 4: C1-C2-C4-O5 178°; C2-C4-O5-H32 -95°; C13-C14-N16-C17 -166°; C14-N16-C17-O18 -11°; N16-C17-C19-C20 25°; C2 on C4 axial; O5 on C4 equatorial; C9 on C8 equatorial; C12 on C13 equatorial; Cl15 on C14 axial; N16 on C14 equatorial; C7 on C8 equatorial; C14 on C13 equatorial; hydrogen bond O5-H···O18 1.75 Å | 22.37
- 5: C1-C2-C4-O5 -162°; C2-C4-O5-H32 -88°; C13-C14-N16-C17 11°; C14-N16-C17-O18 2°; N16-C17-C19-C20 -150° | 29.96

C[C@@H]1NC[C@H]2[C@@H](C(F)(F)F)C[C@](N)(C(N)=O)[C@@]12F:

- 1: C5-C6-C7-F8 -167°; C11-C12-N13-H30 59°; C11-C12-C14-N15 152°; C12-C14-N15-H32 174° | 0.00
- 2: C5-C6-C7-F8 74°; C11-C12-N13-H30 167°; C11-C12-C14-N15 111°; C12-C14-N15-H32 -9° | 1.79
- 3: C5-C6-C7-F8 -47°; C11-C12-N13-H30 -52°; C11-C12-C14-N15 -170°; C12-C14-N15-H32 32° | 7.72
- 4: C5-C6-C7-F8 74°; C11-C12-N13-H30 -167°; C11-C12-C14-N15 -172°; C12-C14-N15-H32 33° | 11.52

C[S@@](=O)[C@H]1C=C[C@@H](c2ccncc2)C=C1:

- 1: C1-S2-C4-C5 177°; C6-C7-C8-C9 67° | 0.00
- 2: C1-S2-C4-C5 -59°; C6-C7-C8-C9 52° | 0.90
- 3: C1-S2-C4-C5 63°; C6-C7-C8-C9 -112° | 2.62